## Enthalpies of isomers (calculated, gas phase, 298.15 K, from a machine-learned potential, ±0.2 kcal/mol)

### C7H9NO2

isomer,ΔH relative to the lowest isomer listed (kcal/mol)
CC#C[C@@H](O)/C=C/C(N)=O,0.0
CC#C[C@@H](O)/C=C\C(N)=O,0.1

### C14H16OS

isomer,ΔH relative to the lowest isomer listed (kcal/mol)
C=C[C@@H](S/C=C\Cc1ccccc1)[C@H]1CO1,0.0
C=C[C@@H](S/C=C\Cc1ccccc1)[C@@H]1CO1,0.0
C=C[C@@H](S/C=C/Cc1ccccc1)[C@H]1CO1,0.1
C=C[C@@H](S/C=C/Cc1ccccc1)[C@@H]1CO1,0.1

### C7H11F2N

isomer,ΔH relative to the lowest isomer listed (kcal/mol)
C=C[C@@H](CF)N/C=C/CF,0.0
C=C[C@@H](CF)N/C=C\CF,1.8